Bond strengths, calculated (isolated molecules, 298.15 K, ±0.02 eV):

NCCC(O)CC=O:

| bond | radicals formed | bond dissociation enthalpy (eV) |
| --- | --- | --- |
| C-C | NCC[CH]O + [CH2]C=O | 3.380 |
| C-C | [CH2]N + [CH2]C(O)CC=O | 3.651 |
| C-C | [CH2]C(O)CCN + [CH]=O | 3.655 |
| C-N | [NH2] + [CH2]CC(O)CC=O | 3.742 |
| C-C | [CH2]CN + O=CC[CH]O | 3.810 |
| C-H | NCCC(O)C[C]=O + [H] | 3.838 |
| C-H | NCC[C](O)CC=O + [H] | 3.956 |
| C-H | N[CH]CC(O)CC=O + [H] | 4.002 |
| C-H | NCCC(O)[CH]C=O + [H] | 4.017 |
| C-O | NCC[CH]CC=O + [OH] | 4.226 |
| N-H | [NH]CCC(O)CC=O + [H] | 4.349 |
| C-H | NC[CH]C(O)CC=O + [H] | 4.373 |
| O-H | NCCC([O])CC=O + [H] | 4.707 |

CCCC=C=CC1CC1:

| bond | radicals formed | bond dissociation enthalpy (eV) |
| --- | --- | --- |
| C-C | [CH2]C + [CH2]C=C=CC1CC1 | 3.303 |
| C-C | [CH2]CC + [CH]=C=CC1CC1 | 3.345 |
| C-H | CCC[C]=C=CC1CC1 + [H] | 3.736 |
| C-H | CC[CH]C=C=CC1CC1 + [H] | 3.757 |
| C-H | CCCC=C=[C]C1CC1 + [H] | 3.822 |
| C-C | [CH]=C=CCCC + [CH]1CC1 | 3.857 |
| C-C | [CH3] + [CH2]CC=C=CC1CC1 | 3.891 |
| C-H | CCCC=C=C[C]1CC1 + [H] | 4.242 |
| C-H | C[CH]CC=C=CC1CC1 + [H] | 4.299 |
| C-H | [CH2]CCC=C=CC1CC1 + [H] | 4.401 |
| C-H | CCCC=C=CC1[CH]C1 + [H] | 4.736 |

CC(=O)c1coc(O)n1:

| bond | radicals formed | bond dissociation enthalpy (eV) |
| --- | --- | --- |
| O-H | CC(=O)c1coc([O])n1 + [H] | 3.433 |
| C-C | [CH3] + O=[C]c1coc(O)n1 | 3.797 |
| C-H | [CH2]C(=O)c1coc(O)n1 + [H] | 4.151 |
| C-C | C[C]=O + Oc1n[c]co1 | 4.564 |
| C-O | CC(=O)c1co[c]n1 + [OH] | 5.290 |
| C-H | CC(=O)c1[c]oc(O)n1 + [H] | 5.340 |

CN(C)C(O)(O)CCl:

| bond | radicals formed | bond dissociation enthalpy (eV) |
| --- | --- | --- |
| C-N | C[N]C + O[C](O)CCl | 3.478 |
| C-N | [CH3] + C[N]C(O)(O)CCl | 3.513 |
| C-Cl | [CH2]C(O)(O)N(C)C + [Cl] | 3.676 |
| C-C | CN(C)[C](O)O + [CH2]Cl | 3.677 |
| C-H | [CH2]N(C)C(O)(O)CCl + [H] | 4.006 |
| C-O | CN(C)[C](O)CCl + [OH] | 4.292 |
| C-H | CN(C)C(O)(O)[CH]Cl + [H] | 4.294 |
| O-H | CN(C)C([O])(O)CCl + [H] | 4.493 |

O=Cc1cc(O)on1:

| bond | radicals formed | bond dissociation enthalpy (eV) |
| --- | --- | --- |
| O-H | [O]c1cc(C=O)no1 + [H] | 3.466 |
| C-H | O=[C]c1cc(O)on1 + [H] | 4.031 |
| C-C | [CH]=O + Oc1c[c]no1 | 4.339 |
| C-O | O=Cc1c[c]on1 + [OH] | 5.178 |
| C-H | O=Cc1[c]c(O)on1 + [H] | 5.389 |

Nc1nc(F)co1:

| bond | radicals formed | bond dissociation enthalpy (eV) |
| --- | --- | --- |
| N-H | [NH]c1nc(F)co1 + [H] | 3.779 |
| C-N | [NH2] + Fc1co[c]n1 | 5.053 |
| C-H | Nc1nc(F)[c]o1 + [H] | 5.203 |
| C-F | Nc1n[c]co1 + [F] | 5.624 |

N#CC=C=CCC1CC1:

| bond | radicals formed | bond dissociation enthalpy (eV) |
| --- | --- | --- |
| C-C | [CH]=C=CC#N + [CH2]C1CC1 | 3.261 |
| C-H | N#CC=C=[C]CC1CC1 + [H] | 3.682 |
| C-H | N#CC=C=C[CH]C1CC1 + [H] | 3.692 |
| C-H | N#C[C]=C=CCC1CC1 + [H] | 3.760 |
| C-C | [CH2]C=C=CC#N + [CH]1CC1 | 3.766 |
| C-H | N#CC=C=CC[C]1CC1 + [H] | 4.637 |
| C-H | N#CC=C=CCC1[CH]C1 + [H] | 4.729 |
| C-C | [C]#N + [CH]=C=CCC1CC1 | 4.745 |

COc1cc(S)n[nH]1:

| bond | radicals formed | bond dissociation enthalpy (eV) |
| --- | --- | --- |
| C-O | [CH3] + [O]c1cc(S)n[nH]1 | 2.386 |
| S-H | COc1cc([S])n[nH]1 + [H] | 3.478 |
| N-H | COC1=CC(S)=N[N]1 + [H] | 3.947 |
| C-S | COc1c[c]n[nH]1 + [SH] | 3.977 |
| C-H | [CH2]Oc1cc(S)n[nH]1 + [H] | 4.301 |
| C-O | C[O] + Sc1c[c][nH]n1 | 4.664 |
| C-H | COc1[c]c(S)n[nH]1 + [H] | 5.267 |